**Bond strengths (calculated, gas phase, 298.15 K, from a machine-learned potential, ±0.5 kcal/mol)**

C=Cc1c[nH]c(Br)n1

bond,radicals formed,bond dissociation enthalpy (kcal/mol)
C-C,[CH]=C + Brc1n[c]c[nH]1,123.4
C-Br,C=Cc1c[nH][c]n1 + [Br],83.7
C-H,[CH]=Cc1c[nH]c(Br)n1 + [H],112.4
C-H,C=[C]c1c[nH]c(Br)n1 + [H],107.3
C-H,C=Cc1[c][nH]c(Br)n1 + [H],120.5
N-H,C=CC1=C[N]C(Br)=N1 + [H],88.3

C=Cc1c[nH]c(C#N)n1

bond,radicals formed,bond dissociation enthalpy (kcal/mol)
C-C,[CH]=C + N#Cc1n[c]c[nH]1,123.3
C-C,C=Cc1c[nH][c]n1 + [C]#N,134.4
C-H,[CH]=Cc1c[nH]c(C#N)n1 + [H],112.1
C-H,C=[C]c1c[nH]c(C#N)n1 + [H],108.0
C-H,C=Cc1[c][nH]c(C#N)n1 + [H],120.8
N-H,C=CC1=C[N]C(C#N)=N1 + [H],91.2

C=Cc1c[nH]c(C(=O)OC)n1

bond,radicals formed,bond dissociation enthalpy (kcal/mol)
C-C,[CH]=C + COC(=O)c1n[c]c[nH]1,122.7
C-C,C=Cc1c[nH][c]n1 + CO[C]=O,111.8
C-O,C=Cc1c[nH]c([C]=O)n1 + C[O],101.5
C-O,C=Cc1c[nH]c(C([O])=O)n1 + [CH3],89.9
C-H,[CH]=Cc1c[nH]c(C(=O)OC)n1 + [H],112.0
C-H,C=[C]c1c[nH]c(C(=O)OC)n1 + [H],107.6
C-H,C=Cc1[c][nH]c(C(=O)OC)n1 + [H],120.4
N-H,C=CC1=C[N]C(C(=O)OC)=N1 + [H],96.5
C-H,[CH2]OC(=O)c1nc(C=C)c[nH]1 + [H],99.4

C=Cc1c[nH]c(C(C)=O)n1

bond,radicals formed,bond dissociation enthalpy (kcal/mol)
C-C,[CH]=C + CC(=O)c1n[c]c[nH]1,122.7
C-C,C=Cc1c[nH][c]n1 + C[C]=O,106.5
C-C,C=Cc1c[nH]c([C]=O)n1 + [CH3],90.6
C-H,[CH]=Cc1c[nH]c(C(C)=O)n1 + [H],112.0
C-H,C=[C]c1c[nH]c(C(C)=O)n1 + [H],107.4
C-H,C=Cc1[c][nH]c(C(C)=O)n1 + [H],120.3
N-H,C=CC1=C[N]C(C(C)=O)=N1 + [H],97.3
C-H,[CH2]C(=O)c1nc(C=C)c[nH]1 + [H],95.6

C=Cc1c[nH]c(C(C)C)n1

bond,radicals formed,bond dissociation enthalpy (kcal/mol)
C-C,[CH]=C + CC(C)c1n[c]c[nH]1,122.8
C-C,C=Cc1c[nH][c]n1 + C[CH]C,107.4
C-C,C=Cc1c[nH]c([CH]C)n1 + [CH3],76.2
C-H,[CH]=Cc1c[nH]c(C(C)C)n1 + [H],112.3
C-H,C=[C]c1c[nH]c(C(C)C)n1 + [H],106.9
C-H,C=Cc1[c][nH]c(C(C)C)n1 + [H],120.2
N-H,C=CC1=C[N]C(C(C)C)=N1 + [H],88.5
C-H,C=Cc1c[nH]c([C](C)C)n1 + [H],86.2
C-H,[CH2]C(C)c1nc(C=C)c[nH]1 + [H],101.5

C=Cc1c[nH]c(C(N)=O)n1

bond,radicals formed,bond dissociation enthalpy (kcal/mol)
C-C,[CH]=C + NC(=O)c1n[c]c[nH]1,122.9
C-C,C=Cc1c[nH][c]n1 + N[C]=O,111.3
C-N,C=Cc1c[nH]c([C]=O)n1 + [NH2],105.8
C-H,[CH]=Cc1c[nH]c(C(N)=O)n1 + [H],112.1
C-H,C=[C]c1c[nH]c(C(N)=O)n1 + [H],107.2
C-H,C=Cc1[c][nH]c(C(N)=O)n1 + [H],120.7
N-H,C=CC1=C[N]C(C(N)=O)=N1 + [H],97.7
N-H,C=Cc1c[nH]c(C([NH])=O)n1 + [H],116.1